Isomers of C11H12O3, computed (gas phase, 298.15 K, from a machine-learned potential, ±0.01 eV)

isomer                         enthalpy above the lowest of these (eV)
CO[C@@H](O)/C=C\C(=O)c1ccccc1  0.007
CO[C@@H](O)/C=C/C(=O)c1ccccc1  0.000